# Computed reaction enthalpies from bond strengths (isolated molecules, 298.15 K, bond dissociation enthalpies in kcal/mol, machine-learned potential, ±0.5 kcal/mol)

CC(C)CNS(=O)(=O)CN + OO (hydrogen peroxide) -> CO (methanol) + CC(O)CNS(=O)(=O)CN
Broken: C-C in CC(C)CNS(=O)(=O)CN 89.6, O-O in OO (hydrogen peroxide) 50.1
Formed: C-O in CO (methanol) 91.8, C-O in CC(O)CNS(=O)(=O)CN 97.7
ΔH = 139.7 - 189.5 = -49.8 kcal/mol

C#CCC=NCCC(=O)O + ClCl (chlorine) -> Cl (hydrogen chloride) + C#CCC=NC(Cl)CC(=O)O
Broken: H-C in C#CCC=NCCC(=O)O 88.3, Cl-Cl in ClCl (chlorine) 57.8
Formed: H-Cl in Cl (hydrogen chloride) 103.0, C-Cl in C#CCC=NC(Cl)CC(=O)O 72.6
ΔH = 146.1 - 175.6 = -29.5 kcal/mol